**Conformers (calculated, gas phase, atoms numbered as in the SMILES, hydrogens last, ±0.1 kcal/mol)**

**C[C@@H]1[C@H](CC(=O)c2cncs2)[C@@H]1OC(=O)[C@@H]1CCCN1**

conformer	shape	energy above the lowest (kcal/mol)
1	C2-C3-C4-C5 79°; C3-C4-C5-O6 5°; C4-C5-C7-C8 2°; C3-C12-O13-C14 -154°; C12-O13-C14-O15 -1°; hydrogen bond N20-H···O15 2.20 Å	0.00
2	C2-C3-C4-C5 -151°; C3-C4-C5-O6 -7°; C4-C5-C7-C8 0°; C3-C12-O13-C14 -156°; C12-O13-C14-O15 0°; hydrogen bond N20-H···O15 2.20 Å	0.24
3	C2-C3-C4-C5 72°; C3-C4-C5-O6 14°; C4-C5-C7-C8 5°; C3-C12-O13-C14 77°; C12-O13-C14-O15 10°	0.30
4	C2-C3-C4-C5 80°; C3-C4-C5-O6 5°; C4-C5-C7-C8 -176°; C3-C12-O13-C14 -154°; C12-O13-C14-O15 -1°; hydrogen bond N20-H···O15 2.20 Å	1.16

**N#CCCCCCCl**

conformer	shape	energy above the lowest (kcal/mol)
1	C2-C3-C4-C5 -63°; C3-C4-C5-C6 179°; C4-C5-C6-C7 180°; C5-C6-C7-Cl8 -65°	0.00
2	C2-C3-C4-C5 64°; C3-C4-C5-C6 -174°; C4-C5-C6-C7 -55°; C5-C6-C7-Cl8 -58°	0.15
3	C2-C3-C4-C5 179°; C3-C4-C5-C6 179°; C4-C5-C6-C7 178°; C5-C6-C7-Cl8 64°	0.36
4	C2-C3-C4-C5 -62°; C3-C4-C5-C6 -179°; C4-C5-C6-C7 179°; C5-C6-C7-Cl8 -179°	0.38
5	C2-C3-C4-C5 -179°; C3-C4-C5-C6 176°; C4-C5-C6-C7 59°; C5-C6-C7-Cl8 59°	0.53

**NC(=O)c1cnc(/C=N/O)c(CCO)n1**

conformer	shape	energy above the lowest (kcal/mol)
1	H16-N1-C2-O3 -180°; N1-C2-C4-C5 179°; N6-C7-C8-N9 155°; C8-N9-O10-H20 178°; C7-C11-C12-C13 99°; hydrogen bond O14-H···N9 2.03 Å	0.00
2	H16-N1-C2-O3 -175°; N1-C2-C4-C5 -178°; N6-C7-C8-N9 178°; C8-N9-O10-H20 -180°; C7-C11-C12-C13 179°; hydrogen bond O14-H···N15 2.19 Å	0.30
3	H16-N1-C2-O3 179°; N1-C2-C4-C5 179°; N6-C7-C8-N9 171°; C8-N9-O10-H20 -180°; C7-C11-C12-C13 86°	1.77
4	H16-N1-C2-O3 0°; N1-C2-C4-C5 -179°; N6-C7-C8-N9 -177°; C8-N9-O10-H20 -179°; C7-C11-C12-C13 -80°	1.86
5	H16-N1-C2-O3 -4°; N1-C2-C4-C5 -177°; N6-C7-C8-N9 -173°; C8-N9-O10-H20 -180°; C7-C11-C12-C13 171°	2.78

**NC(=O)c1cnc(/C=N\O)c(CCO)n1**

conformer	shape	energy above the lowest (kcal/mol)
1	H16-N1-C2-O3 179°; N1-C2-C4-C5 179°; N6-C7-C8-N9 -6°; C8-N9-O10-H20 3°; C7-C11-C12-C13 94°; hydrogen bond O10-H···N6 1.74 Å	0.00
2	H16-N1-C2-O3 -178°; N1-C2-C4-C5 -179°; N6-C7-C8-N9 3°; C8-N9-O10-H20 -2°; C7-C11-C12-C13 75°; hydrogen bond O10-H···N6 1.74 Å	0.77
3	H16-N1-C2-O3 0°; N1-C2-C4-C5 -179°; N6-C7-C8-N9 -1°; C8-N9-O10-H20 0°; C7-C11-C12-C13 83°; hydrogen bond O10-H···N6 1.74 Å	1.14
4	H16-N1-C2-O3 2°; N1-C2-C4-C5 174°; N6-C7-C8-N9 -124°; C8-N9-O10-H20 177°; C7-C11-C12-C13 120°; hydrogen bond O14-H···N15 2.07 Å	1.14
5	H16-N1-C2-O3 0°; N1-C2-C4-C5 179°; N6-C7-C8-N9 120°; C8-N9-O10-H20 -175°; C7-C11-C12-C13 -86°	1.47

**CC(C)/C=C/C(C)(C)C**

conformer	shape	energy above the lowest (kcal/mol)
1	C1-C2-C4-C5 119°; C4-C5-C6-C7 -121°	0.00
2	C1-C2-C4-C5 -4°; C4-C5-C6-C7 119°	0.41

**C[S@@](=O)[C@@H]1O[C@@H]1Oc1ccccc1**

conformer	shape	energy above the lowest (kcal/mol)
1	C1-S2-C4-O5 145°; O5-C6-O7-C8 85°; C6-O7-C8-C9 -19°	0.00
2	C1-S2-C4-O5 149°; O5-C6-O7-C8 -179°; C6-O7-C8-C9 -167°	2.35
3	C1-S2-C4-O5 26°; O5-C6-O7-C8 86°; C6-O7-C8-C9 -20°	2.85